# Conformers (calculated, gas phase, atoms numbered as in the SMILES, hydrogens last, machine-learned potential, ±0.1 kcal/mol)

## C=C(C)c1cccc(/C=C\C(C)=O)c1

conformer  shape                                                     ΔE (kcal/mol)
1          C1-C2-C4-C5 156°; C7-C8-C9-C10 -146°; C9-C10-C11-C12 55°  0.00
2          C1-C2-C4-C5 -25°; C7-C8-C9-C10 -144°; C9-C10-C11-C12 56°  0.02
3          C1-C2-C4-C5 29°; C7-C8-C9-C10 -44°; C9-C10-C11-C12 -38°   0.63
4          C1-C2-C4-C5 -152°; C7-C8-C9-C10 48°; C9-C10-C11-C12 32°   0.65
5          C1-C2-C4-C5 150°; C7-C8-C9-C10 46°; C9-C10-C11-C12 32°    0.75

## NC[C@@H](N)CC(N)=O

conformer  shape                                                                                                                       ΔE (kcal/mol)
1          H9-N1-C2-C3 -165°; N1-C2-C3-N4 61°; C2-C3-N4-H14 -45°; C2-C3-C5-C6 -52°; C3-C5-C6-N7 -54°; hydrogen bond N7-H···N4 2.08 Å   0.00
2          H9-N1-C2-C3 -165°; N1-C2-C3-N4 57°; C2-C3-N4-H14 66°; C2-C3-C5-C6 166°; C3-C5-C6-N7 33°; hydrogen bond N7-H···N4 2.04 Å     0.44
3          H9-N1-C2-C3 -61°; N1-C2-C3-N4 -175°; C2-C3-N4-H14 -166°; C2-C3-C5-C6 -57°; C3-C5-C6-N7 97°; hydrogen bond N7-H···N1 2.28 Å  1.21
4          H9-N1-C2-C3 -89°; N1-C2-C3-N4 54°; C2-C3-N4-H14 58°; C2-C3-C5-C6 164°; C3-C5-C6-N7 40°; hydrogen bond N7-H···N4 2.06 Å      1.63
5          H9-N1-C2-C3 -165°; N1-C2-C3-N4 -55°; C2-C3-N4-H14 -168°; C2-C3-C5-C6 179°; C3-C5-C6-N7 160°                                 2.62

## CC(=O)[C@@H]1C[C@@H](S)OC1=O

conformer  shape                                  ΔE (kcal/mol)
1          C1-C2-C4-C5 -169°; C5-C6-S7-H18 174°   0.00
2          C1-C2-C4-C5 -169°; C5-C6-S7-H18 -169°  0.11
3          C1-C2-C4-C5 -169°; C5-C6-S7-H18 48°    0.61
4          C1-C2-C4-C5 -169°; C5-C6-S7-H18 41°    1.51
5          C1-C2-C4-C5 -170°; C5-C6-S7-H18 -60°   2.04

## CC(=O)[C@@H]1C[C@H](S)OC1=O

conformer  shape                                 ΔE (kcal/mol)
1          C1-C2-C4-C5 160°; C5-C6-S7-H18 -177°  0.00
2          C1-C2-C4-C5 -171°; C5-C6-S7-H18 170°  0.10
3          C1-C2-C4-C5 -169°; C5-C6-S7-H18 -46°  0.31
4          C1-C2-C4-C5 82°; C5-C6-S7-H18 171°    1.99

## COCC(=O)CCC(=O)CCl

conformer  shape                                                                                    ΔE (kcal/mol)
1          C1-O2-C3-C4 177°; O2-C3-C4-O5 166°; C3-C4-C6-C7 -178°; C4-C6-C7-C8 63°; C6-C7-C8-O9 34°  0.00
2          C1-O2-C3-C4 74°; O2-C3-C4-O5 -148°; C3-C4-C6-C7 -174°; C4-C6-C7-C8 62°; C6-C7-C8-O9 26°  0.05
3          C1-O2-C3-C4 74°; O2-C3-C4-O5 1°; C3-C4-C6-C7 -178°; C4-C6-C7-C8 63°; C6-C7-C8-O9 34°     1.40

## CC(=O)NC[P@@](CC(C)(C)C)N1CCCS[C@@H]1B(O)O

conformer  shape                                                                                                                                                            ΔE (kcal/mol)
1          C1-C2-N4-C5 176°; C2-N4-C5-P6 -108°; N4-C5-P6-C7 76°; C5-P6-C7-C8 -155°; P6-C7-C8-C9 68°; P6 on N12 axial; B18 on C17 axial                                      0.00
2          C1-C2-N4-C5 -170°; C2-N4-C5-P6 115°; N4-C5-P6-C7 -168°; C5-P6-C7-C8 -170°; P6-C7-C8-C9 58°; hydrogen bond N4-H···O19 2.21 Å                                      1.31
3          C1-C2-N4-C5 -172°; C2-N4-C5-P6 95°; N4-C5-P6-C7 75°; C5-P6-C7-C8 -157°; P6-C7-C8-C9 68°; P6 on N12 axial; B18 on C17 axial                                       2.73
4          C1-C2-N4-C5 176°; C2-N4-C5-P6 -113°; N4-C5-P6-C7 -167°; C5-P6-C7-C8 -101°; P6-C7-C8-C9 -65°; P6 on N12 axial; B18 on C17 axial; hydrogen bond N4-H···O20 2.18 Å  5.64
5          C1-C2-N4-C5 -173°; C2-N4-C5-P6 68°; N4-C5-P6-C7 125°; C5-P6-C7-C8 -161°; P6-C7-C8-C9 -59°; hydrogen bond O19-H···O3 1.84 Å                                       5.73